**Conformers, computed (gas phase, atoms numbered as in the SMILES, hydrogens last, from a machine-learned potential, ±0.4 kJ/mol)**

**C[Si](C)(C)c1ccc(Cl)cc1NC(=O)c1ccc(S)nc1**

conformer: shape | energy above the lowest (kJ/mol)
1: C1-Si2-C5-C6 112°; C10-C11-N12-C13 -31°; C11-N12-C13-O14 -1°; N12-C13-C15-C16 157°; C17-C18-S19-H37 179° | 0.00
2: C1-Si2-C5-C6 120°; C10-C11-N12-C13 32°; C11-N12-C13-O14 0°; N12-C13-C15-C16 -158°; C17-C18-S19-H37 -178° | 0.20
3: C1-Si2-C5-C6 117°; C10-C11-N12-C13 25°; C11-N12-C13-O14 -1°; N12-C13-C15-C16 -160°; C17-C18-S19-H37 -180° | 0.46
4: C1-Si2-C5-C6 2°; C10-C11-N12-C13 -26°; C11-N12-C13-O14 2°; N12-C13-C15-C16 -24°; C17-C18-S19-H37 -179° | 3.61
5: C1-Si2-C5-C6 40°; C10-C11-N12-C13 118°; C11-N12-C13-O14 7°; N12-C13-C15-C16 157°; C17-C18-S19-H37 179° | 5.87

**CC(=O)N(c1ccc(C)cc1)C(C)(C)C**

1: C1-C2-N4-C5 -4°; C2-N4-C5-C6 94°; C2-N4-C12-C13 62° | 0.00
2: C1-C2-N4-C5 9°; C2-N4-C5-C6 82°; C2-N4-C12-C13 59° | 0.09

**CC/C=C/C1CCC1**

1: C1-C2-C3-C4 119°; C3-C4-C5-C6 127° | 0.00
2: C1-C2-C3-C4 119°; C3-C4-C5-C6 -130° | 4.51
3: C1-C2-C3-C4 118°; C3-C4-C5-C6 -53° | 8.46

**CC/C(Cc1cccs1)=N\O**

1: C1-C2-C3-C4 -100°; C2-C3-C4-C5 60°; C3-C4-C5-C6 -103°; C3-N10-O11-H22 179° | 0.00
2: C1-C2-C3-C4 -95°; C2-C3-C4-C5 -64°; C3-C4-C5-C6 122°; C3-N10-O11-H22 178° | 1.07
3: C1-C2-C3-C4 99°; C2-C3-C4-C5 -61°; C3-C4-C5-C6 -74°; C3-N10-O11-H22 -178° | 1.09
4: C1-C2-C3-C4 95°; C2-C3-C4-C5 68°; C3-C4-C5-C6 51°; C3-N10-O11-H22 -179° | 2.31
5: C1-C2-C3-C4 92°; C2-C3-C4-C5 66°; C3-C4-C5-C6 56°; C3-N10-O11-H22 -179° | 2.37

**ONc1c[nH]cc1SC[C@@H]1CCOC1**

1: H15-O1-N2-C3 -126°; O1-N2-C3-C4 26°; C6-C7-S8-C9 109°; C7-S8-C9-C10 -65°; S8-C9-C10-C11 -67° | 0.00
2: H15-O1-N2-C3 126°; O1-N2-C3-C4 -25°; C6-C7-S8-C9 -110°; C7-S8-C9-C10 63°; S8-C9-C10-C11 176° | 0.28
3: H15-O1-N2-C3 -127°; O1-N2-C3-C4 24°; C6-C7-S8-C9 92°; C7-S8-C9-C10 66°; S8-C9-C10-C11 -178° | 2.28
4: H15-O1-N2-C3 126°; O1-N2-C3-C4 -23°; C6-C7-S8-C9 -120°; C7-S8-C9-C10 89°; S8-C9-C10-C11 -66° | 4.48
5: H15-O1-N2-C3 49°; O1-N2-C3-C4 27°; C6-C7-S8-C9 111°; C7-S8-C9-C10 -66°; S8-C9-C10-C11 -66° | 9.00

**O=CCC=C=Cc1ccncc1**

1: O1-C2-C3-C4 1°; C2-C3-C4-C5 124°; C5-C6-C7-C8 177° | 0.00
2: O1-C2-C3-C4 -5°; C2-C3-C4-C5 107°; C5-C6-C7-C8 0° | 0.00
3: O1-C2-C3-C4 3°; C2-C3-C4-C5 131°; C5-C6-C7-C8 -179° | 1.26
4: O1-C2-C3-C4 117°; C2-C3-C4-C5 108°; C5-C6-C7-C8 179° | 2.65